Isomers of C8H5FO, computed (gas phase, 298.15 K, ±1.9 kJ/mol)

isomer	enthalpy above the lowest of these (kJ/mol)
Fc1ccc2ccoc2c1	0
Fc1cc2ccccc2o1	5
O=C=Cc1ccc(F)cc1	45
C#Cc1ccc(F)cc1O	116